Geometry, computed (isolated molecules, Å, at the energy minimum)

32
C13H15NO3
C -0.402 -3.384 -0.174
H 2.453 -0.881 -2.855
O -1.518 -1.739 -1.534
C -0.502 -2.162 -1.046
H -2.328 2.888 -0.053
H -1.321 -1.880 2.840
C 2.061 -0.034 -2.305
H 3.740 1.167 -2.674
H -1.291 -3.990 -0.343
C -0.952 1.467 -0.885
C 0.231 0.754 -0.717
C 0.683 -0.236 -1.750
N -1.157 3.350 2.284
C 0.506 1.798 1.448
H -0.449 3.705 2.906
C -1.402 2.347 0.091
H -1.775 4.080 1.972
C 2.770 1.087 -2.206
H 1.867 0.373 0.621
C -0.359 -2.999 1.305
H 2.399 1.946 -1.664
H -0.991 -0.963 1.353
O 0.699 -1.566 -1.154
H -1.539 1.319 -1.781
C -1.312 -1.927 1.756
C -0.677 2.523 1.271
H 0.494 -3.956 -0.397
O 0.402 -3.558 2.059
H 1.071 1.915 2.364
H -0.040 -0.259 -2.566
H -2.312 -2.115 1.367
C 0.952 0.930 0.465
SMILES: C=C[C@@H](OC(=O)CC(C)=O)c1ccc(N)cc1